Reaction enthalpies from bond strengths, calculated (gas phase, 298.15 K, bond dissociation enthalpies in kJ/mol, ±2 kJ/mol)

C=CC(C#CC)OC=N + hydrogen chloride (Cl) -> chloromethane (CCl) + C#CC(C=C)OC=N
Broken: C-C in C=CC(C#CC)OC=N 527.9, Cl-H in hydrogen chloride (Cl) 431.1
Formed: C-Cl in chloromethane (CCl) 349.7, C-H in C#CC(C=C)OC=N 558.1
ΔH = 959.0 - 907.8 = 51.2 kJ/mol

Fc1cc(Cl)no1 + hydrogen fluoride (F) -> Fc1cc(F)on1 + hydrogen chloride (Cl)
Broken: C-Cl in Fc1cc(Cl)no1 407.7, F-H in hydrogen fluoride (F) 570.3
Formed: C-F in Fc1cc(F)on1 532.5, Cl-H in hydrogen chloride (Cl) 431.1
ΔH = 978.0 - 963.6 = 14.4 kJ/mol

CCc1coc(C=O)n1 + hydrogen peroxide (OO) -> formic acid (O=CO) + CCc1coc(O)n1
Broken: C-C in CCc1coc(C=O)n1 428.0, O-O in hydrogen peroxide (OO) 209.5
Formed: C-O in formic acid (O=CO) 456.8, C-O in CCc1coc(O)n1 508.2
ΔH = 637.5 - 965.0 = -327.5 kJ/mol